Distorted molecules: calculated positions (Å), relaxed positions (Å), forces (eV/Å, ±0.009) and work on the way back, half of force times distance (eV); atoms in the order of the SMILES, hydrogens last

N#CCC#C[N+](=O)[O-]:

atom x y z x0 y0 z0 Fx Fy Fz work
N1 -1.487 0.694 2.848 -1.539 0.720 2.843 -0.997 1.022 1.035 0.037
C2 -0.808 0.106 2.146 -0.843 0.084 2.176 -0.726 0.528 0.472 0.014
C3 -0.010 -0.708 1.356 0.044 -0.736 1.346 4.453 -1.778 -2.304 0.157
C4 0.190 -0.238 -0.062 0.159 -0.210 -0.013 -1.215 -3.731 10.848 0.232
C5 0.250 0.190 -1.095 0.261 0.210 -1.131 0.767 3.609 -10.344 0.227
N6 0.393 0.647 -2.406 0.381 0.693 -2.441 -0.964 1.494 -3.480 0.101
O7 1.256 1.541 -2.629 1.273 1.500 -2.649 -1.301 -1.882 0.892 0.019
O8 -0.430 0.249 -3.338 -0.416 0.260 -3.261 2.253 0.533 3.275 0.145
H9 -0.387 -1.732 1.277 -0.346 -1.753 1.315 -0.040 0.161 0.345 0.004
H10 1.081 -0.773 1.817 1.027 -0.771 1.814 -2.229 0.042 -0.739 0.061

Sum of the work: 0.996 eV. Energy above the relaxed shape: 0.990 eV

O=C(OC[SiH3])OC[N+](=O)[O-]:

atom x y z x0 y0 z0 Fx Fy Fz work
O1 -0.269 1.466 -0.452 -0.245 1.443 -0.544 0.664 -3.657 -0.578 0.077
C2 -0.031 0.236 -0.497 -0.041 0.263 -0.517 -1.519 4.064 0.025 0.062
O3 0.678 -0.421 0.372 0.664 -0.412 0.373 -0.496 -0.859 -0.625 -0.001
C4 1.181 0.396 1.433 1.204 0.400 1.441 0.100 -1.646 0.372 -0.001
Si5 2.219 -0.771 2.442 2.239 -0.721 2.546 2.353 2.029 1.382 0.146
O6 -0.530 -0.599 -1.448 -0.489 -0.624 -1.438 3.654 -2.197 4.210 0.123
C7 -1.324 -0.107 -2.315 -1.342 -0.073 -2.380 -1.841 1.220 -5.681 0.222
N8 -2.696 0.091 -1.799 -2.732 0.113 -1.812 -3.038 0.036 1.152 0.048
O9 -3.551 0.490 -2.589 -3.553 0.511 -2.620 1.096 -0.128 -0.248 0.001
O10 -2.973 -0.149 -0.618 -2.923 -0.135 -0.640 1.244 -0.029 -0.873 0.040
H11 1.722 1.152 0.985 1.800 1.207 1.014 1.206 1.780 -0.636 0.087
H12 0.389 0.825 2.006 0.380 0.860 1.986 -0.650 0.226 0.309 0.004
H13 1.406 -1.724 3.044 1.395 -1.783 3.117 -1.079 -1.409 0.573 0.068
H14 3.412 -1.377 1.761 3.336 -1.312 1.761 -0.578 0.237 -0.010 0.030
H15 2.773 0.127 3.638 2.789 0.124 3.622 -0.482 -0.886 -1.242 0.007
H16 -1.369 -0.850 -3.233 -1.446 -0.776 -3.196 -0.306 1.614 1.875 0.106
H17 -1.013 0.895 -2.663 -1.035 0.912 -2.713 -0.329 -0.395 -0.005 0.000

Sum of the work: 1.021 eV. Energy above the relaxed shape: 1.007 eV

C=CC[SiH2]C(C)=O:

atom x y z x0 y0 z0 Fx Fy Fz work
C1 1.312 -1.948 0.739 1.311 -1.941 0.710 0.263 1.491 -2.393 0.040
C2 1.559 -1.156 -0.357 1.592 -1.187 -0.353 0.038 -1.274 1.729 0.024
C3 1.713 0.331 -0.325 1.733 0.304 -0.321 0.007 -0.477 0.154 0.007
Si4 0.118 1.117 -0.836 0.129 1.108 -0.845 0.341 -0.178 -0.783 0.006
C5 -1.099 0.768 0.542 -1.125 0.781 0.576 -2.100 -0.181 1.146 0.046
C6 -2.586 0.508 0.375 -2.582 0.525 0.296 0.301 1.625 -4.294 0.184
O7 -0.713 0.804 1.691 -0.691 0.800 1.714 1.177 0.124 0.668 0.020
H8 1.177 -1.466 1.675 1.196 -1.503 1.693 -0.101 0.054 0.807 0.005
H9 1.191 -3.008 0.624 1.190 -3.011 0.618 0.020 -0.215 0.122 0.000
H10 1.705 -1.631 -1.310 1.686 -1.660 -1.324 -0.100 -0.153 -0.330 0.005
H11 1.971 0.663 0.668 1.942 0.650 0.692 -0.133 0.149 0.514 0.007
H12 2.539 0.639 -0.943 2.544 0.638 -0.969 0.224 0.156 -0.506 0.007
H13 0.254 2.555 -0.995 0.253 2.575 -0.990 -0.066 0.494 0.026 0.005
H14 -0.362 0.559 -2.122 -0.372 0.544 -2.117 -0.018 -0.018 0.058 0.000
H15 -2.707 -0.347 -0.300 -2.675 -0.378 -0.312 -0.101 -0.198 0.347 -0.001
H16 -3.170 0.443 1.240 -3.134 0.411 1.225 -0.413 -0.169 1.416 -0.015
H17 -3.014 1.357 -0.316 -2.996 1.346 -0.292 0.662 -1.230 1.318 0.029

Sum of the work: 0.370 eV. Energy above the relaxed shape: 0.378 eV